Calculated geometry (isolated molecules, Å, at the energy minimum):

**CCO[C@@H]1CCOCC[C@H](NC(C)=O)O1, C10H19NO4**

34
C10H19NO4
H -2.6047 -0.1148 1.7076
H -0.6719 0.2204 3.0676
C 0.1739 -0.2928 1.1505
H -2.5807 -2.3750 -0.9366
H -3.8525 -1.6525 0.0495
H 4.1852 1.4681 0.3607
H 3.5531 1.6098 2.0164
H -0.4110 -0.7486 -1.1876
H 1.2682 -0.4217 -2.6202
H 0.3272 2.4947 -2.6434
C 2.5261 0.1952 0.7172
C -1.0221 0.1206 -0.9152
C 3.7563 0.9234 1.1973
H 4.4860 0.1859 1.5262
C 1.1076 0.5406 -3.1011
C -0.6407 -0.6361 2.3885
O -0.5474 0.6144 0.3359
H -2.5838 -1.4827 2.8261
N 1.4344 0.2804 1.5313
H -0.1524 -1.4612 2.9081
C -2.0573 -1.0124 1.9926
C -2.7908 -1.5897 -0.2119
H 0.5174 0.4029 -4.0058
H 2.0880 0.9269 -3.3796
H -2.9854 0.5849 -0.2912
H 0.9943 1.6438 -1.2479
H 1.4494 0.9412 2.2879
H -2.9083 -0.2258 -1.8424
O -1.9853 -1.9211 0.9064
O -0.9130 1.1360 -1.8553
O 2.5205 -0.4550 -0.3124
C 0.4250 1.5201 -2.1697
H 0.3937 -1.1934 0.5822
C -2.4985 -0.2266 -0.8320

Rotational constants (GHz): 0.738, 0.510, 0.342

**CCO[C@@H]1CCS1, C5H10OS**

17
C5H10OS
H -1.7978 -1.1813 -1.0418
H 1.0431 -0.1684 2.0334
S -0.8667 1.9448 -0.3320
H 2.3267 -1.9711 0.8576
C 1.3335 -0.0716 0.9810
H -2.9608 -0.1502 -0.1782
C -0.9017 0.2307 0.3714
H 3.3812 -0.6190 1.2911
O 0.2608 -0.5031 0.1589
H -1.1735 0.2250 1.4289
C -1.7703 0.9808 -1.6070
H 2.8220 -0.8060 -0.3753
H 1.5345 0.9855 0.7798
H -2.6735 1.4702 -1.9575
C 2.5400 -0.9207 0.6693
H -1.1241 0.7424 -2.4470
C -1.9736 -0.1881 -0.6328

Rotational constants (GHz): 4.599, 1.291, 1.141

**CCO[C@@H]1CCS[C@@](OC2(Nc3cn[nH]c3)CC2)(B(O)O)C1, C13H22BN3O4S**

44
C13H22BN3O4S
C -0.7094 3.7927 0.6930
H -2.8769 -3.3910 0.8523
H 0.6745 3.0905 -2.1378
C 1.5221 -2.5500 0.0033
H 2.1737 4.4728 2.0918
H 0.1521 -0.9767 2.4752
H -1.5110 3.2587 0.2146
O -0.2759 0.1609 0.1501
O -1.2859 -2.3296 -0.9398
C 1.0034 -3.0478 -1.3328
H 0.6974 -4.0918 -1.2382
H -3.8328 -2.6037 -0.4050
C 0.1158 0.8740 1.2874
H -1.4127 -4.4004 -0.8978
C 0.7669 0.0052 -0.8069
N 1.0018 1.9668 1.0112
O 0.3026 2.2813 -1.7814
C 0.5310 3.2836 1.1332
N 0.3589 5.4282 1.4977
H -2.3579 -3.5964 -2.1569
N -0.8068 5.0981 0.9274
H -3.8158 -4.3699 -0.2831
H 3.1823 1.0372 -1.3397
H 1.0201 0.4282 3.2659
C -0.1806 -2.2170 -1.8213
S 2.2118 -0.8855 -0.1262
H -0.7479 -0.2064 -2.2775
H -1.0133 1.8864 2.8862
B 1.2730 1.4461 -1.3092
H 1.9125 1.8330 1.4225
H 2.3300 -3.1763 0.3780
C 0.1598 -0.7411 -1.9960
H 0.8639 -0.6637 -2.8283
C 0.2828 0.0915 2.5514
C -0.9388 0.9644 2.3297
H -1.8699 0.4688 2.1021
H 0.7199 -2.5377 0.7407
C 1.1972 4.3721 1.6524
H -0.4829 -2.5914 -2.8083
H 0.5204 6.3807 1.7615
C -3.2130 -3.4688 -0.1801
C -2.0278 -3.5197 -1.1138
H 1.8013 -3.0084 -2.0772
O 2.5843 1.7522 -1.5699

Rotational constants (GHz): 0.472, 0.173, 0.157

**CCO[C@@H]1CCSC[C@@H]([Si](C)(C)C)C1, C11H24OSSi**

38
C11H24OSSi
H 3.8177 0.2090 -0.9073
C 0.7925 -0.1227 0.7902
C 0.6986 3.8018 -1.0319
H -0.1493 3.4095 -1.5911
H -3.4901 -1.2103 -0.9663
Si -1.8192 -1.2002 0.8849
H -3.7351 0.1720 0.1001
H -1.4235 -3.3927 -0.2180
H -0.9954 -0.9024 3.2170
C -1.9059 -0.6512 2.6721
H -1.2833 -1.0409 -1.8760
H -2.7400 -1.1391 3.1793
H -2.1718 -3.5955 1.3666
C -1.4262 -3.0252 0.8091
O 1.6089 1.6356 -0.7293
C -0.5061 -0.1898 -0.0239
H -0.9161 0.8275 -0.0805
H -2.0575 0.4270 2.7503
C -0.3422 -0.6525 -1.4820
H -0.0493 0.1820 -2.1186
S 0.8795 -1.9556 -1.7684
H 3.2063 -1.1742 -0.0042
H 2.1036 -0.1133 -2.6485
C 2.3466 -0.9158 -1.9525
H 0.5657 0.3896 1.7279
C 1.1807 2.7854 -0.0262
C 1.9981 0.5745 0.1297
C 2.9128 -0.3523 -0.6600
H 2.6119 0.9951 0.9380
H 1.1139 -1.1299 1.0679
H 2.0150 3.1835 0.5636
C -3.4779 -0.8882 0.0758
H 1.4927 4.0440 -1.7354
H -0.4465 -3.2438 1.2349
H -4.2675 -1.4334 0.5955
H 0.3887 4.7158 -0.5275
H 0.3771 2.5290 0.6726
H 3.0929 -1.5522 -2.4278

Rotational constants (GHz): 0.652, 0.401, 0.310

**CCO[C@@H]1CCc2c(CCO)ncnc2[C@@H]1C(=O)c1nnco1, C15H18N4O4**

41
C15H18N4O4
C 0.4499 1.3571 3.2205
H 1.7951 3.4741 -2.3134
C -0.9549 -2.1153 2.2742
O 1.4181 1.2463 4.1566
H -2.6523 0.3002 -0.4431
C 0.4570 0.5593 -2.8030
H -0.6922 -0.4526 -4.2817
C 0.1013 1.3249 -0.5873
C 0.7238 1.4431 5.2942
H 0.7789 -2.4395 3.4975
C -1.9823 -0.5041 -0.1295
N -0.7155 1.5972 3.7248
C -0.3860 1.1959 0.8307
C 0.1292 -3.0044 2.8318
H -0.9862 2.0789 1.0653
H -0.3886 -1.6884 -0.9537
H 0.7358 -3.4140 2.0268
C -1.0052 -0.8361 -1.2492
H 2.3183 -0.2145 -4.6872
N -0.5340 1.6540 5.1087
C 1.2575 2.5646 -2.0812
H -0.3116 -3.8289 3.3899
H -2.6054 -1.3672 0.1042
H -1.5704 -1.6932 3.0765
C 0.8035 1.1937 1.7838
H 1.2042 -1.0611 -5.7634
C -0.1336 0.3514 -1.5487
N 0.7764 2.4514 -0.8548
H -1.5496 -1.1298 -2.1461
C -1.2327 -0.0574 1.1152
H -1.6128 -2.6840 1.6103
N 1.1541 1.6679 -3.0650
O -0.3289 -1.0589 1.5638
C 1.2900 -0.2344 -5.0605
O 0.9930 0.9419 -5.7810
O 1.9529 1.0570 1.4569
C 0.3332 -0.4632 -3.9008
H -1.9310 0.1748 1.9232
H 1.2574 1.4120 6.2260
H 1.1429 1.6584 -5.1529
H 0.5010 -1.4573 -3.4786

Rotational constants (GHz): 0.539, 0.150, 0.130

**CCO[C@@H]1CCc2c(CCO)ncnc2[C@H]1C(=O)c1nnco1, C15H18N4O4**

41
C15H18N4O4
H 1.7196 0.3570 -0.8521
H 0.4160 -1.2772 5.2779
H 1.4364 -0.4027 -5.2259
C -1.5333 2.7327 -1.3770
O -1.3229 -2.4006 5.2226
O 0.6821 2.6607 -0.6272
H 0.7046 -2.8609 0.7618
H -2.4032 1.3150 3.1484
C 2.0118 0.3908 -4.7536
H -0.1262 -3.2255 2.9967
C -0.6573 0.1709 0.6741
C -0.0501 -0.9282 1.2714
H 2.6472 -0.8258 -3.0958
H -1.2637 0.1840 -1.3639
H -1.7717 -1.6280 4.8607
C 0.9060 -1.8167 0.5203
H 2.9943 0.4353 -5.2210
C 2.1508 0.1338 -3.2739
H 1.9228 -1.6139 0.8708
N -1.4909 0.9826 1.3396
C -0.3161 2.0383 -0.8981
H 0.5841 -3.0319 5.3639
C -0.3528 -1.1450 2.6230
O 0.8508 0.1281 -2.7061
N -1.2003 -0.3498 3.2833
C -2.8017 4.3216 -1.8688
C 0.8480 -0.1224 -1.3158
H 1.5015 1.3363 -4.9249
H -3.1186 5.3428 -1.9721
H -0.0872 -2.0360 -1.3902
C 0.2719 -2.2830 3.3831
H 2.7484 0.9162 -2.7945
C 0.0353 -2.2238 4.8839
H 1.6683 -2.1084 -1.4737
C 0.8324 -1.6054 -0.9881
O -1.5747 4.0840 -1.3675
C -0.4109 0.5273 -0.7724
N -2.6142 2.1950 -1.8384
C -1.7234 0.6722 2.6053
H 1.3467 -2.2936 3.1820
N -3.4599 3.2540 -2.1676

Rotational constants (GHz): 0.368, 0.168, 0.124